Computed bonds broken and formed (gas phase, 298.15 K, bond dissociation enthalpies in kJ/mol, from a machine-learned potential, ±3 kJ/mol)

CC(=O)Oc1ccc2cc(C(C)(C)C)oc2c1 + methane, C -> acetone, CC(C)=O + CC(C)(C)c1cc2ccc(O)cc2o1; broken C-O in CC(=O)Oc1ccc2cc(C(C)(C)C)oc2c1 300, C-H in methane, C 438; formed C-C in acetone, CC(C)=O 352, O-H in CC(C)(C)c1cc2ccc(O)cc2o1 347; ΔH 738 - 699 = 39 kJ/mol